Conformers (calculated, isolated molecules, atoms numbered as in the SMILES, hydrogens last, from a machine-learned potential, ±0.4 kJ/mol)

**CC(=O)O[C@H]1N[C@@H]1C(C)(C)C**

conformer: shape | energy above the lowest (kJ/mol)
- 1: C1-C2-O4-C5 -180°; C2-O4-C5-N6 -164°; N6-C7-C8-C9 75° | 0.00
- 2: C1-C2-O4-C5 -176°; C2-O4-C5-N6 90°; N6-C7-C8-C9 -168° | 1.82
- 3: C1-C2-O4-C5 178°; C2-O4-C5-N6 96°; N6-C7-C8-C9 -166° | 3.05
- 4: C1-C2-O4-C5 4°; C2-O4-C5-N6 84°; N6-C7-C8-C9 -166° | 21.38

**O[C@H](CS[C@H]1CCSC1)Cn1ncnn1**

- 1: H16-O1-C2-C3 75°; O1-C2-C3-S4 166°; C2-C3-S4-C5 93°; C3-S4-C5-C6 61°; O1-C2-C10-N11 70°; hydrogen bond O1-H···N12 2.10 Å | 0.00
- 2: H16-O1-C2-C3 -57°; O1-C2-C3-S4 62°; C2-C3-S4-C5 92°; C3-S4-C5-C6 176°; O1-C2-C10-N11 -178° | 2.93
- 3: H16-O1-C2-C3 -48°; O1-C2-C3-S4 63°; C2-C3-S4-C5 69°; C3-S4-C5-C6 59°; O1-C2-C10-N11 -176° | 3.38
- 4: H16-O1-C2-C3 -50°; O1-C2-C3-S4 59°; C2-C3-S4-C5 79°; C3-S4-C5-C6 78°; O1-C2-C10-N11 -176° | 3.92
- 5: H16-O1-C2-C3 -56°; O1-C2-C3-S4 59°; C2-C3-S4-C5 93°; C3-S4-C5-C6 178°; O1-C2-C10-N11 -179° | 5.37

**O[C@H](CS[C@@H]1CCSC1)Cn1ncnn1**

- 1: H16-O1-C2-C3 175°; O1-C2-C3-S4 -72°; C2-C3-S4-C5 72°; C3-S4-C5-C6 172°; O1-C2-C10-N11 -70°; hydrogen bond O1-H···N12 2.09 Å | 0.00
- 2: H16-O1-C2-C3 78°; O1-C2-C3-S4 171°; C2-C3-S4-C5 -93°; C3-S4-C5-C6 -174°; O1-C2-C10-N11 69°; hydrogen bond O1-H···N12 2.10 Å | 2.96
- 3: H16-O1-C2-C3 -58°; O1-C2-C3-S4 62°; C2-C3-S4-C5 94°; C3-S4-C5-C6 -63°; O1-C2-C10-N11 -179° | 4.26
- 4: H16-O1-C2-C3 78°; O1-C2-C3-S4 169°; C2-C3-S4-C5 -81°; C3-S4-C5-C6 -76°; O1-C2-C10-N11 69°; hydrogen bond O1-H···N12 2.10 Å | 5.05
- 5: H16-O1-C2-C3 -48°; O1-C2-C3-S4 59°; C2-C3-S4-C5 74°; C3-S4-C5-C6 -173°; O1-C2-C10-N11 -178° | 5.10

**C#C[C@]12[C@H](S(N)(=O)=O)CO[C@]1(OC)C[C@@]2(CN)SC[Si](C)(C)C**

- 1: C3-C4-S5-N6 173°; C4-S5-N6-H26 -99°; O10-C11-O12-C13 -68°; C14-C15-C16-N17 65°; C15-C16-N17-H37 63° | 0.00
- 2: C3-C4-S5-N6 26°; C4-S5-N6-H26 -101°; O10-C11-O12-C13 -73°; C14-C15-C16-N17 -170°; C15-C16-N17-H37 53° | 12.09
- 3: C3-C4-S5-N6 161°; C4-S5-N6-H26 -106°; O10-C11-O12-C13 -71°; C14-C15-C16-N17 -167°; C15-C16-N17-H37 62° | 13.10
- 4: C3-C4-S5-N6 -83°; C4-S5-N6-H26 -136°; O10-C11-O12-C13 -75°; C14-C15-C16-N17 -166°; C15-C16-N17-H37 67° | 13.41
- 5: C3-C4-S5-N6 37°; C4-S5-N6-H26 125°; O10-C11-O12-C13 -64°; C14-C15-C16-N17 73°; C15-C16-N17-H37 56° | 15.60